## Calculated conformers of CS[C@@](F)(C[C@H](O)N(C)C)C(=O)c1onnc1[N+](=O)[O-] (gas phase, atoms numbered as in the SMILES, hydrogens last, ±0.1 kcal/mol)

conformer	shape	relative energy (kcal/mol)
1	C1-S2-C3-F4 173°; S2-C3-C5-C6 156°; C3-C5-C6-O7 161°; C5-C6-O7-H27 161°; C5-C6-N8-C9 -157°	0.00
2	C1-S2-C3-F4 75°; S2-C3-C5-C6 -165°; C3-C5-C6-O7 -60°; C5-C6-O7-H27 -173°; C5-C6-N8-C9 49°	0.76
3	C1-S2-C3-F4 -175°; S2-C3-C5-C6 -165°; C3-C5-C6-O7 -54°; C5-C6-O7-H27 129°; C5-C6-N8-C9 66°; hydrogen bond O7-H···O19 2.04 Å	0.94
4	C1-S2-C3-F4 -52°; S2-C3-C5-C6 -170°; C3-C5-C6-O7 -43°; C5-C6-O7-H27 -72°; C5-C6-N8-C9 70°; hydrogen bond O7-H···O20 2.20 Å	1.04
5	C1-S2-C3-F4 -47°; S2-C3-C5-C6 -169°; C3-C5-C6-O7 -54°; C5-C6-O7-H27 167°; C5-C6-N8-C9 64°	2.06